Relaxed molecules: calculated positions (bohr); atoms in the order of the SMILES, hydrogens last

[N-]=[N+]=NCC(=O)O:

10
[N-]=[N+]=NCC(=O)O
N 3.227 -3.503 3.015
N 2.742 -2.524 1.176
N 2.506 -1.526 -0.926
C -0.015 -0.565 -1.451
C -0.840 1.491 0.355
O 0.215 2.046 2.282
O -2.976 2.594 -0.468
H -1.446 -2.054 -1.408
H 0.020 0.196 -3.359
H -3.436 3.841 0.783

Angles: N1–N2–N3 172°, N2–N3–C4 114°, N3–C4–C5 113°, C4–C5–O6 125°, C4–C5–O7 111°, O6–C5–O7 124°

CN(/C=C\C(N)=O)CC(F)F:

21
CN(/C=C\C(N)=O)CC(F)F
C 1.027 0.449 -4.708
N 0.352 0.170 -2.057
C -2.145 0.157 -1.467
C -3.403 -0.068 0.759
C -2.417 0.077 3.340
N -4.164 -0.444 5.171
O -0.272 0.735 3.916
C 2.246 -1.053 -0.506
C 4.108 0.786 0.632
F 5.439 1.958 -1.247
F 5.811 -0.541 2.020
H 1.193 -1.391 -5.635
H 2.823 1.428 -4.863
H -0.405 1.563 -5.671
H -3.333 0.375 -3.124
H -5.437 -0.125 0.581
H -5.783 -1.327 4.743
H -3.543 -0.502 6.961
H 1.351 -2.085 1.021
H 3.318 -2.376 -1.677
H 3.233 2.214 1.812

Angles: C1–N2–C3 117°, C1–N2–C8 115°, C3–N2–C8 123°, N2–C3–C4 133°, C3–C4–C5 129°, C4–C5–N6 114°, C4–C5–O7 125°, N6–C5–O7 120°, N2–C8–C9 113°, C8–C9–F10 110°, C8–C9–F11 108°, F10–C9–F11 107°